# Reaction energies (calculated, isolated molecules, 298.15 K, machine-learned potential, ±0.03 eV)

reaction: type; ΔH (eV)
NC(=O)C(=O)CC=O + chlorine (ClCl) = NC(=O)C(=O)C(Cl)C=O + hydrogen chloride (Cl): chlorination of a saturated carbon; -1.059